## Calculated electron affinities of radicals (gas phase, 298.15 K, from a machine-learned potential, ±0.017 eV)

radical	anion	electron affinity (eV)
N=C=NC[S]	N=C=NC[S-]	2.475